Geometry and vibrations, computed (isolated molecules, Å, at the energy minimum):

CO[C@H](C[C@@H]1CCCN1)c1ccno1, C10H16N2O2:

30
CO[C@H](C[C@@H]1CCCN1)c1ccno1
H 1.568 0.159 5.380
H 1.275 0.708 -1.894
H 0.576 0.933 -4.049
C 0.254 0.023 3.548
C 0.412 -0.646 0.132
H 1.047 -1.407 -4.209
H -2.082 2.213 0.788
H -0.236 -2.673 -2.006
H 1.504 -0.582 0.106
H -1.822 1.838 2.509
C 0.168 -1.201 -3.601
H -0.689 -1.644 -4.106
N 2.300 0.993 3.654
O 1.781 1.098 2.361
C 1.385 0.359 4.337
N 0.267 0.617 -1.988
H -1.081 0.585 -3.573
C -0.124 0.482 1.001
H -1.227 -0.599 -1.235
H 0.152 -1.595 0.604
C -0.039 0.321 -3.393
C -0.134 -0.603 -1.279
H 1.380 -1.971 -1.960
O -1.506 0.266 1.184
H 0.043 1.435 0.488
C 0.572 0.514 2.325
H -0.643 -0.494 3.831
C 0.330 -1.757 -2.174
H -3.240 1.184 1.661
C -2.192 1.446 1.558

Harmonic vibrations (cm^-1): 33, 38, 50, 72, 82, 100, 149, 179, 190, 240, 283, 294, 332, 451, 472, 542, 598, 638, 671, 702, 767, 799, 813, 842, 866, 879, 910, 911, 916, 932, 970, 982, 1016, 1020, 1041, 1049, 1074, 1095, 1125, 1151, 1167, 1182, 1188, 1209, 1220, 1233, 1248, 1267, 1281, 1303, 1312, 1325, 1347, 1355, 1367, 1385, 1406, 1419, 1462, 1480, 1483, 1495, 1502, 1505, 1518, 1520, 1522, 1638, 3009, 3024, 3028, 3033, 3044, 3054, 3067, 3072, 3087, 3095, 3108, 3124, 3144, 3251, 3290, 3463
Zero-point energy: 679 kJ/mol
Entropy at 298.15 K (vibrations below 60 cm^-1 counted as 60): 495.7 J/(mol K)
Rotational constants (GHz): 1.390, 0.345, 0.312

CO[C@H](C[C@H]1CCCNC1)[C@H](CS(C)(=O)=O)c1ccncc1O, C16H26N2O4S:

49
CO[C@H](C[C@H]1CCCNC1)[C@H](CS(C)(=O)=O)c1ccncc1O
C 2.446 0.756 1.010
H -2.426 -1.514 -0.948
C 2.976 -0.145 -1.124
O -1.343 -1.313 0.824
C -1.634 1.735 -0.121
H -2.313 4.459 0.026
C -4.072 3.307 -0.349
O 2.507 -3.456 -0.798
O 2.829 -0.994 -2.179
C 1.257 -2.239 1.134
H 2.688 -1.895 -1.849
N -3.828 2.367 0.737
H -0.151 0.149 1.427
H -4.558 2.821 -1.210
H -4.705 2.031 1.108
C 2.154 -0.167 0.004
H 3.190 -5.425 1.164
C -2.746 3.896 -0.803
C 0.992 -1.126 0.118
C -1.845 -2.103 -0.236
S 2.634 -3.249 0.628
H 0.216 1.086 -0.953
O 3.853 -2.709 1.148
H -1.183 2.220 0.752
H 1.418 -5.233 1.021
H -2.184 2.290 -2.117
H -4.738 4.091 0.010
H -2.934 0.525 1.116
H 0.389 -2.892 1.211
H -0.815 3.193 -1.488
H 2.280 -4.646 2.485
H -2.909 4.590 -1.629
H 1.868 0.778 1.924
H 3.703 2.389 1.611
C -3.014 1.239 0.300
C 2.335 -4.801 1.411
C -1.792 2.784 -1.221
H 1.499 -1.846 2.121
C 3.474 1.667 0.838
H -1.132 0.100 -1.447
H -2.500 -2.841 0.220
C 3.979 0.822 -1.211
H 0.846 -1.591 -0.858
H -3.467 0.715 -0.561
H -1.053 -2.625 -0.780
N 4.228 1.721 -0.265
C -0.312 -0.388 0.489
C -0.702 0.621 -0.587
H 4.597 0.845 -2.100

Harmonic vibrations (cm^-1): 14, 26, 36, 44, 51, 72, 83, 97, 108, 138, 150, 159, 176, 189, 208, 220, 222, 247, 281, 284, 306, 320, 341, 365, 366, 391, 433, 446, 464, 478, 487, 499, 501, 535, 559, 563, 579, 594, 619, 641, 744, 766, 771, 782, 801, 807, 832, 840, 859, 882, 893, 924, 940, 941, 955, 977, 980, 987, 993, 1006, 1046, 1055, 1072, 1077, 1086, 1115, 1134, 1140, 1152, 1159, 1165, 1172, 1177, 1182, 1187, 1207, 1221, 1227, 1241, 1245, 1267, 1296, 1301, 1305, 1308, 1323, 1330, 1342, 1350, 1357, 1368, 1372, 1381, 1381, 1385, 1396, 1408, 1414, 1430, 1453, 1462, 1464, 1470, 1472, 1484, 1487, 1491, 1494, 1505, 1508, 1514, 1524, 1526, 1609, 1648, 2898, 2928, 3002, 3012, 3014, 3036, 3039, 3054, 3062, 3067, 3067, 3075, 3082, 3084, 3085, 3090, 3108, 3132, 3134, 3168, 3172, 3177, 3181, 3190, 3539, 3644
Zero-point energy: 1100 kJ/mol
Entropy at 298.15 K (vibrations below 60 cm^-1 counted as 60): 667.1 J/(mol K)
Rotational constants (GHz): 0.378, 0.143, 0.117

CO[C@H](C[C@@H]1CCCO1)Oc1cc(NN)c2cccc(SC)c2c1, C18H24N2O3S:

48
CO[C@H](C[C@@H]1CCCO1)Oc1cc(NN)c2cccc(SC)c2c1
O 1.718 -1.375 1.861
H 0.393 -2.814 2.509
C -4.879 0.587 -0.361
N -1.889 3.335 -4.224
H 0.026 2.040 -3.169
H 2.953 -1.513 -1.250
C -2.846 -0.196 0.692
H -4.673 1.689 -2.158
C 1.407 -2.470 2.728
C 2.701 -3.308 0.945
H 3.650 -1.379 1.141
H 1.444 -2.116 3.758
H -5.958 0.634 -0.373
C 2.672 -1.789 0.868
H -1.463 2.779 -4.952
H -0.174 -0.335 0.388
H 1.265 -1.636 -0.728
O 3.452 0.780 -0.562
C -2.063 0.404 -0.341
C 0.057 0.853 -1.390
C 2.436 -3.550 2.427
H -4.788 -0.563 1.467
H 1.701 0.641 0.483
C -2.737 1.130 -1.358
C 2.167 0.281 -0.441
H 3.644 -3.722 0.596
O 1.407 0.787 -1.540
C -4.149 1.191 -1.355
H 1.891 -3.723 0.342
C -1.954 1.755 -2.389
C 2.243 -1.230 -0.471
C -0.592 1.603 -2.399
S -2.103 -1.157 1.982
H -1.140 3.782 -3.702
H 3.345 -3.380 3.004
H 2.067 -4.549 2.647
H 4.577 2.447 -0.376
H -0.474 0.599 2.358
H -1.978 0.866 3.285
H 2.936 2.744 -0.990
C 3.532 2.168 -0.283
C -1.262 0.126 2.938
N -2.620 2.473 -3.384
H -0.816 -0.377 3.794
H -3.445 2.945 -3.057
C -4.220 -0.098 0.674
H 3.189 2.375 0.734
C -0.650 0.266 -0.371

Harmonic vibrations (cm^-1): 25, 34, 48, 51, 61, 79, 85, 89, 96, 112, 131, 132, 141, 165, 178, 194, 212, 220, 233, 250, 283, 300, 338, 344, 356, 376, 386, 420, 437, 496, 502, 503, 532, 552, 557, 589, 606, 617, 654, 668, 678, 712, 727, 747, 755, 816, 821, 837, 854, 873, 881, 888, 901, 920, 925, 949, 955, 956, 979, 982, 994, 1008, 1027, 1050, 1052, 1084, 1092, 1111, 1125, 1135, 1154, 1172, 1183, 1185, 1197, 1204, 1209, 1214, 1225, 1239, 1253, 1270, 1287, 1300, 1316, 1326, 1327, 1339, 1350, 1354, 1368, 1395, 1398, 1403, 1426, 1440, 1442, 1465, 1469, 1472, 1478, 1484, 1486, 1491, 1498, 1504, 1508, 1522, 1540, 1557, 1621, 1636, 1670, 1693, 3013, 3018, 3021, 3028, 3048, 3048, 3058, 3059, 3087, 3094, 3113, 3118, 3126, 3143, 3146, 3152, 3185, 3195, 3208, 3213, 3217, 3440, 3558, 3613
Zero-point energy: 1058 kJ/mol
Entropy at 298.15 K (vibrations below 60 cm^-1 counted as 60): 684.5 J/(mol K)
Rotational constants (GHz): 0.287, 0.165, 0.115

CO[C@H](C[C@H]1CCc2cnnnc21)[C@H](C)[C@]1(C)C[C@H]1C/C=N\O, C17H26N4O2:

49
CO[C@H](C[C@H]1CCc2cnnnc21)[C@H](C)[C@]1(C)C[C@H]1C/C=N\O
H -0.788 1.628 -0.753
C -0.112 0.027 1.413
N 4.823 2.534 -3.732
O 4.247 3.816 -3.791
C 3.072 2.254 -2.009
O -0.011 -0.434 2.761
H -2.904 -0.281 -0.223
H -0.884 0.805 1.367
H 0.879 2.582 1.890
H 4.780 4.244 -4.464
C -3.566 -3.048 -0.111
C 0.209 2.050 -0.886
C 2.660 1.175 -1.043
H 3.355 3.169 -1.482
H 2.251 2.537 -2.669
H -1.884 0.166 3.432
H 2.579 2.204 1.622
H 1.973 -0.168 1.123
H 0.263 2.973 -0.308
C -3.089 -0.865 0.682
C -0.519 -1.155 0.547
H 1.966 -0.948 -1.147
N -1.820 -5.000 -0.842
H 1.330 0.127 -2.474
H -3.297 -0.168 1.490
H 0.305 2.312 -1.938
H 0.252 -1.924 0.624
C 1.620 1.781 1.922
N -3.091 -5.111 -1.162
N -1.354 -3.949 -0.162
H -0.643 -0.164 4.657
C -4.265 -1.834 0.427
H 4.618 0.813 -2.773
H 3.448 0.881 -0.358
H -4.993 -4.337 -1.119
C 1.748 0.057 -1.478
C -0.822 0.268 3.676
H 1.705 1.439 2.951
C 4.224 1.818 -2.862
C -3.973 -4.158 -0.808
H -0.573 1.332 3.705
C -1.855 -1.754 0.953
H -5.013 -1.431 -0.252
C 1.233 0.630 0.998
C 1.274 1.065 -0.461
H -4.769 -2.088 1.362
H -0.565 -0.849 -0.500
H -1.810 -2.018 2.015
C -2.211 -3.001 0.189

Harmonic vibrations (cm^-1): 17, 24, 33, 37, 53, 58, 75, 92, 98, 106, 140, 152, 161, 176, 193, 195, 221, 233, 258, 267, 282, 304, 316, 337, 365, 372, 402, 419, 437, 438, 479, 499, 506, 527, 546, 568, 589, 637, 658, 695, 730, 788, 790, 810, 814, 868, 877, 882, 897, 898, 920, 925, 941, 944, 952, 970, 977, 990, 995, 1019, 1052, 1057, 1070, 1076, 1081, 1089, 1107, 1121, 1127, 1138, 1154, 1164, 1175, 1180, 1183, 1192, 1218, 1226, 1236, 1245, 1259, 1264, 1281, 1292, 1298, 1319, 1326, 1329, 1338, 1341, 1354, 1367, 1372, 1389, 1402, 1410, 1412, 1426, 1440, 1443, 1466, 1480, 1482, 1484, 1498, 1498, 1502, 1503, 1504, 1514, 1520, 1523, 1579, 1627, 1705, 2988, 2998, 3019, 3023, 3032, 3036, 3038, 3041, 3044, 3046, 3054, 3082, 3095, 3097, 3105, 3108, 3117, 3124, 3127, 3128, 3130, 3131, 3175, 3187, 3217, 3846
Zero-point energy: 1099 kJ/mol
Entropy at 298.15 K (vibrations below 60 cm^-1 counted as 60): 681.3 J/(mol K)
Rotational constants (GHz): 0.394, 0.112, 0.096